Distorted molecules, calculated forces (kJ/mol/Å, ±0.9) and positions (Å). Atoms in the order of the SMILES, hydrogens last

C=C(C)C[C@@H](CN)c1ccncc1

Energy above the relaxed shape: 997.8 kJ/mol

29
forces, positions
C 223.4 402.9 -431.4 -1.865 2.218 -0.654
C 221.1 -483.9 -198.6 -1.972 1.130 -0.004
C -28.6 -183.9 361.0 -2.508 0.999 1.273
C -796.3 -80.4 363.7 -1.368 -0.237 -0.721
C -272.0 295.3 225.9 -0.346 -1.028 -0.047
C 480.8 -75.5 -638.3 -0.132 -2.270 -0.646
N 476.4 661.6 592.1 0.701 -3.086 0.049
C 537.5 -126.4 601.2 0.666 0.064 -0.067
C 750.6 540.8 -1137.9 1.208 0.232 1.311
C -533.8 -96.6 49.8 2.581 1.003 1.407
N 506.2 227.1 939.5 3.010 1.587 0.295
C -202.2 -75.8 -1133.3 2.691 1.236 -0.793
C -535.4 -312.6 13.9 1.572 0.512 -1.087
H -174.4 91.2 242.1 -1.236 2.102 -1.694
H 16.8 -157.6 -64.9 -2.127 3.258 -0.273
H 34.9 -55.2 -14.7 -3.393 0.367 1.371
H -66.9 229.4 54.5 -2.839 1.891 1.668
H -66.9 -34.8 -60.4 -1.721 0.709 2.021
H 31.8 64.7 -326.0 -1.102 -0.028 -1.670
H 272.7 197.4 -116.9 -2.488 -1.003 -0.596
H 167.2 177.6 -41.7 -0.861 -1.436 0.919
H -492.2 -200.4 -60.0 -0.916 -2.856 -0.652
H -94.2 28.2 137.9 0.249 -2.189 -1.764
H 210.1 -647.5 -253.7 1.183 -3.832 -0.077
H -421.2 -103.9 -32.3 1.956 -2.516 0.213
H -396.9 -322.0 943.0 0.978 0.036 2.159
H -5.8 -14.6 -190.1 2.933 1.238 2.471
H -46.9 -40.6 210.1 3.205 1.624 -1.789
H 204.3 95.6 -34.6 1.008 0.146 -1.988

CC(C)(C)/C(O)=C\C(=O)CC=O

Energy above the relaxed shape: 207.1 kJ/mol

26
forces, positions
C 127.1 -100.8 -175.8 1.574 2.519 0.124
C -137.1 62.5 204.4 0.666 1.331 0.433
C 241.8 -131.9 -258.3 0.940 0.868 1.900
C -49.3 -75.3 -573.1 -0.792 1.842 0.495
C 77.3 -146.6 -264.3 0.774 0.202 -0.520
O -5.1 64.1 60.9 1.673 0.503 -1.522
C -38.8 284.4 354.1 0.167 -1.029 -0.684
C 259.0 -576.7 -808.3 -0.828 -1.516 0.306
O -338.3 413.6 647.3 -1.416 -1.056 1.146
C 254.9 113.9 -260.6 -1.328 -3.021 -0.163
C 586.7 -227.5 -378.6 -2.099 -2.912 -1.465
O -273.7 147.9 463.2 -1.519 -3.237 -2.607
H -3.8 52.3 43.9 1.443 3.253 0.886
H 3.1 -33.7 99.4 1.376 2.958 -0.890
H -107.9 52.5 18.1 2.651 2.170 0.096
H -51.4 168.6 140.5 0.873 1.680 2.528
H -37.5 -58.6 58.0 0.274 0.077 2.131
H -93.1 -12.2 21.4 2.018 0.552 1.930
H 54.9 -120.5 214.1 -1.048 2.314 -0.611
H 36.6 33.3 51.9 -1.558 1.072 0.616
H -20.4 181.3 218.3 -0.898 2.698 1.036
H -15.9 -21.7 10.0 1.705 -0.181 -2.194
H 15.0 -102.0 -93.9 0.467 -1.621 -1.488
H -117.1 39.0 23.5 -0.394 -3.629 -0.348
H -130.6 -90.1 199.9 -1.941 -3.387 0.569
H -236.4 84.4 -16.1 -3.048 -2.521 -1.442

C=C[C@@H]1C(=O)OC[C@@H]1N(C)C

Energy above the relaxed shape: 629.9 kJ/mol

24
forces, positions
C -189.5 -434.3 19.5 -0.800 -1.267 -2.551
C 140.8 16.7 375.2 -0.211 -1.276 -1.395
C 178.5 69.9 48.5 0.763 -0.221 -0.973
C -2265.6 1058.8 2711.4 2.285 -0.849 -0.939
O 2024.4 -1093.3 -2575.4 2.835 -1.171 -1.689
O 21.9 22.6 41.3 2.448 -1.077 0.476
C 467.5 -332.0 172.7 1.274 -0.573 1.296
C -720.0 -250.7 -421.6 0.663 0.367 0.487
N 202.4 -68.8 -694.3 -0.861 0.505 0.901
C -584.0 -590.3 610.1 -0.873 0.992 2.120
C -370.0 -526.3 262.9 -1.530 1.481 -0.077
H 8.9 118.2 -21.1 -1.361 -2.220 -2.733
H 48.4 196.4 -176.6 -0.643 -0.671 -3.357
H 4.0 117.1 -179.1 -0.386 -2.064 -0.561
H -65.4 21.3 -12.7 0.915 0.556 -1.719
H -35.7 29.7 -0.9 0.751 -1.474 1.607
H -32.3 -63.7 16.6 1.781 -0.066 2.129
H 203.5 464.8 7.9 1.223 1.171 0.511
H 6.9 52.6 -64.2 -0.479 0.254 2.875
H 158.7 5.2 -95.2 -1.973 1.060 2.550
H 353.5 736.2 131.9 -0.492 1.823 2.311
H 223.8 513.4 35.9 -1.093 2.342 0.004
H 206.9 1.9 -48.4 -2.660 1.538 0.231
H 12.5 -65.4 -144.5 -1.483 1.107 -1.047

O=C(/C=C(/O)[N+](=O)[O-])CF

Energy above the relaxed shape: 291.9 kJ/mol

14
forces, positions
O 127.4 302.7 -73.3 -2.064 -1.132 -1.109
C -249.3 -455.6 287.2 -1.141 -0.263 -0.990
C 570.6 -15.0 261.2 0.074 -0.896 -0.581
C -283.7 -6.7 -596.1 0.999 -0.708 0.561
O 215.6 172.5 495.0 2.180 -1.233 0.531
N 81.1 -254.3 108.2 0.679 0.216 1.583
O 65.6 20.3 -99.2 1.450 0.360 2.552
O -320.3 252.8 88.9 -0.469 0.471 1.546
C 221.8 163.9 16.8 -1.333 1.174 -1.051
F -333.6 -123.1 -29.0 0.054 1.840 -0.885
H -85.9 22.3 34.2 0.600 -1.568 -1.287
H -60.2 -190.3 -331.2 2.507 -0.725 1.585
H 92.9 -42.5 -43.0 -2.106 1.650 -0.407
H -42.0 153.0 -119.8 -1.551 1.166 -2.088

N=C(O)C[C@@H]1CO1

Energy above the relaxed shape: 53.6 kJ/mol

14
forces, positions
N -214.9 340.2 -415.4 -2.031 0.268 -0.681
C 374.0 -360.4 482.3 -1.520 -0.416 0.148
O -92.9 7.0 -30.2 -2.233 -1.233 0.966
C -144.7 296.0 16.9 -0.012 -0.534 0.568
C 207.0 211.9 229.3 0.824 0.029 -0.534
C -271.1 -0.8 -3.6 2.100 0.775 -0.198
O 83.2 -148.7 44.5 0.876 1.486 -0.680
H -27.4 -16.5 14.9 -1.368 0.853 -1.190
H 54.4 -13.6 23.2 -3.168 -1.104 0.706
H 20.6 -129.1 23.8 0.252 -1.525 0.792
H -22.3 -95.0 -123.1 0.125 0.110 1.509
H -12.9 -88.9 -194.1 0.829 -0.495 -1.419
H 47.5 2.5 -50.1 2.912 0.790 -0.880
H -0.4 -4.5 -18.4 2.312 0.968 0.850

C=C[C@@H]1C[C@H]1OC(C)=O

Energy above the relaxed shape: 94.4 kJ/mol

19
forces, positions
C 167.7 -194.1 -741.2 0.662 -2.415 -2.126
C 23.0 -126.5 861.3 0.371 -2.012 -0.997
C 18.4 367.5 -81.1 -0.489 -0.943 -0.606
C 61.6 -66.6 -145.7 -0.757 0.245 -1.574
C 45.3 -172.4 -151.4 0.138 0.466 -0.426
O -97.5 93.9 88.9 -0.284 1.309 0.551
C 153.3 -70.1 16.8 0.250 1.121 1.769
C 155.1 -112.6 36.6 -0.268 2.142 2.762
O -132.7 124.0 7.4 1.098 0.259 1.970
H -28.1 50.6 35.5 1.305 -3.275 -2.360
H 8.5 -34.5 21.4 0.286 -1.877 -3.008
H -110.1 153.6 -187.3 0.834 -2.646 -0.078
H -76.9 -68.1 82.2 -1.286 -1.050 0.067
H -101.3 28.3 171.1 -0.249 0.175 -2.604
H 5.2 -21.4 -13.0 -1.727 0.727 -1.533
H 45.8 -2.1 30.7 1.172 0.542 -0.697
H 5.8 28.5 -27.7 -0.064 3.149 2.447
H -41.5 25.5 -23.2 0.275 1.925 3.693
H -102.1 -3.3 18.6 -1.309 2.004 2.884

C=C(CO/C=C/C(F)F)C(=O)OC

Energy above the relaxed shape: 76.0 kJ/mol

23
forces, positions
C -1.3 4.6 1.5 0.387 -2.150 -1.142
C 1.4 -3.3 -3.2 0.282 -1.319 -0.104
C -1.1 -2.9 11.7 -0.048 0.137 -0.212
O 1.4 24.7 -6.9 -0.227 0.473 -1.576
C -8.6 -18.7 -17.7 -0.529 1.760 -1.824
C -56.8 57.4 35.4 -0.677 2.751 -0.942
C -135.8 84.8 130.8 -1.011 4.105 -1.432
F -106.2 -31.9 1.9 -0.055 5.004 -1.058
F 362.9 -137.3 -175.5 -2.407 4.635 -0.763
C -0.3 -0.4 0.6 0.489 -1.760 1.298
O 0.1 -0.3 0.3 0.400 -1.002 2.236
O -0.5 2.6 -1.9 0.779 -3.060 1.419
C -0.3 -0.1 0.0 0.978 -3.493 2.770
H 0.2 -1.2 0.0 0.630 -3.188 -0.985
H 0.3 -0.7 0.3 0.230 -1.792 -2.148
H -0.2 -0.6 -1.0 0.756 0.738 0.221
H 1.8 0.3 -1.9 -0.959 0.358 0.352
H -2.3 -1.2 1.9 -0.651 1.926 -2.887
H 2.4 -0.4 -1.5 -0.565 2.631 0.125
H -57.8 25.6 23.8 -1.116 4.159 -2.514
H 0.3 -1.3 -0.2 1.211 -4.548 2.704
H -0.3 0.3 0.8 0.075 -3.334 3.352
H 0.7 0.2 0.7 1.797 -2.943 3.224

C[S@@](=O)/C=N/OC(=O)CC#N

Energy above the relaxed shape: 200.8 kJ/mol

17
forces, positions
C -316.1 514.9 69.1 2.259 1.387 0.543
S 126.5 -296.9 -127.1 2.524 0.171 -0.566
O -196.6 75.7 -25.7 3.849 -0.495 -0.238
C 168.7 70.7 -59.8 1.154 -0.905 0.187
N -59.8 166.3 -208.8 0.011 -0.838 -0.278
O 626.0 -239.6 239.2 -0.932 -1.699 0.231
C -996.1 -222.2 -85.3 -2.093 -1.398 0.022
O 310.7 333.3 -118.3 -3.009 -2.226 0.396
C -35.4 140.1 -106.9 -2.428 -0.180 -0.817
C -73.5 74.6 -15.2 -1.825 1.026 -0.160
N -7.9 -104.7 -37.3 -1.488 2.036 0.316
H 0.1 -112.3 -20.4 2.878 2.310 0.401
H 288.7 -185.9 85.6 1.102 1.917 0.294
H -16.9 -25.2 57.8 2.356 1.083 1.564
H 56.8 -119.7 136.2 1.493 -1.551 0.927
H -91.4 -27.8 181.5 -1.931 -0.209 -1.872
H 216.3 -40.9 35.5 -3.581 -0.040 -0.927